## Calculated reaction enthalpies from bond strengths (isolated molecules, 298.15 K, bond dissociation enthalpies in kJ/mol, machine-learned potential, ±2 kJ/mol)

CSCOC(=O)C(O)C=O + Cl -> O=CC(O)Cl + CSCOC=O
Broken: C-C in CSCOC(=O)C(O)C=O 293, Cl-H in Cl 431
Formed: C-Cl in O=CC(O)Cl 273, C-H in CSCOC=O 411
ΔH = 724 - 684 = 40 kJ/mol